Calculated reaction thermochemistry (gas phase, 298.15 K, machine-learned potential, ±0.7 kcal/mol):

| reaction | type | reaction enthalpy (kcal/mol) | ΔG (kcal/mol) |
| --- | --- | --- | --- |
| C=Cc1cc(OC=O)[nH]n1 + CC (ethane) ⇌ C=Cc1cc(OC(C)=O)[nH]n1 + C (methane) | reverse of the exchange of groups with methane | -11.8 | -11.4 |
| C=C (ethylene) + COc1cc(C)[nH]n1 ⇌ C=Cc1cc(OC)n[nH]1 + C (methane) | reverse of the exchange of groups with methane | -6.6 | -5.2 |
| CS(=O)(=O)c1cc(C(Br)CBr)n[nH]1 ⇌ C=Cc1cc(S(C)(=O)=O)[nH]n1 + BrBr (bromine) | reverse of the addition of bromine to the C=C bond | 25.3 | 13.6 |
| CC(O)c1cc([N+](=O)[O-])n[nH]1 ⇌ C=Cc1cc([N+](=O)[O-])n[nH]1 + O (water) | reverse of the addition of water to the C=C bond | 10.5 | -0.8 |
| CC(=O)Nc1cc(-c2cccc([N+](=O)[O-])c2)[nH]n1 + O (water) ⇌ CC(=O)Nc1cc(-c2ccccc2)[nH]n1 + O[N+](=O)[O-] (nitric acid) | reverse of the nitration of the aromatic ring with nitric acid | 30.0 | 28.4 |
| N#Cc1cc(NC(=O)CCl)[nH]n1 + Cl (hydrogen chloride) ⇌ CC(=O)Nc1cc(C#N)n[nH]1 + ClCl (chlorine) | reverse of the chlorination of a saturated carbon | 25.9 | 24.8 |